**Conformers, computed (gas phase, atoms numbered as in the SMILES, hydrogens last, from a machine-learned potential, ±0.1 kcal/mol)**

CC(C)[C@H]1CNc2nn[nH]c2[C@@H]1CNc1ccc2snnc2c1

| conformer | shape | energy above the lowest (kcal/mol) |
| --- | --- | --- |
| 1 | C1-C2-C4-C5 43°; C11-C12-C13-N14 49°; C12-C13-N14-C15 59°; C13-N14-C15-C16 -156° | 0.00 |
| 2 | C1-C2-C4-C5 42°; C11-C12-C13-N14 53°; C12-C13-N14-C15 -109°; C13-N14-C15-C16 -156° | 1.39 |
| 3 | C1-C2-C4-C5 164°; C11-C12-C13-N14 173°; C12-C13-N14-C15 -62°; C13-N14-C15-C16 160° | 1.45 |
| 4 | C1-C2-C4-C5 165°; C11-C12-C13-N14 62°; C12-C13-N14-C15 92°; C13-N14-C15-C16 -19° | 1.70 |
| 5 | C1-C2-C4-C5 77°; C11-C12-C13-N14 70°; C12-C13-N14-C15 179°; C13-N14-C15-C16 26° | 2.27 |

CC(C)[C@H]1CO[C@H](Br)C[C@@H]1S(N)(=O)=O

| conformer | shape | energy above the lowest (kcal/mol) |
| --- | --- | --- |
| 1 | C1-C2-C4-C5 -50°; C9-C10-S11-N12 63°; C10-S11-N12-H29 -118° | 0.00 |
| 2 | C1-C2-C4-C5 75°; C9-C10-S11-N12 180°; C10-S11-N12-H29 120° | 1.15 |
| 3 | C1-C2-C4-C5 60°; C9-C10-S11-N12 48°; C10-S11-N12-H29 124°; C2 on C4 equatorial; Br8 on C7 equatorial; S11 on C10 equatorial | 1.37 |
| 4 | C1-C2-C4-C5 63°; C9-C10-S11-N12 157°; C10-S11-N12-H29 117°; C2 on C4 equatorial; Br8 on C7 equatorial; S11 on C10 equatorial | 2.48 |
| 5 | C1-C2-C4-C5 171°; C9-C10-S11-N12 -62°; C10-S11-N12-H29 113° | 2.87 |

CC(C)[C@H]1CO[C@@H](Br)C[C@H]1S(N)(=O)=O

| conformer | shape | energy above the lowest (kcal/mol) |
| --- | --- | --- |
| 1 | C1-C2-C4-C5 50°; C9-C10-S11-N12 -30°; C10-S11-N12-H29 98°; C2 on C4 equatorial; Br8 on C7 axial; S11 on C10 axial | 0.00 |
| 2 | C1-C2-C4-C5 63°; C9-C10-S11-N12 -66°; C10-S11-N12-H29 126° | 1.61 |
| 3 | C1-C2-C4-C5 62°; C9-C10-S11-N12 -179°; C10-S11-N12-H29 -122° | 2.71 |
| 4 | C1-C2-C4-C5 -35°; C9-C10-S11-N12 -36°; C10-S11-N12-H29 -131°; C2 on C4 equatorial; Br8 on C7 axial; S11 on C10 axial | 2.74 |
| 5 | C1-C2-C4-C5 -57°; C9-C10-S11-N12 55°; C10-S11-N12-H29 -123° | 3.22 |

CC(C)[C@H]1CO[C@@H](Br)C[C@@H]1S(N)(=O)=O

| conformer | shape | energy above the lowest (kcal/mol) |
| --- | --- | --- |
| 1 | C1-C2-C4-C5 -62°; C9-C10-S11-N12 158°; C10-S11-N12-H29 -116°; C2 on C4 equatorial; Br8 on C7 axial; S11 on C10 equatorial | 0.00 |
| 2 | C1-C2-C4-C5 147°; C9-C10-S11-N12 49°; C10-S11-N12-H29 121°; C2 on C4 equatorial; Br8 on C7 axial; S11 on C10 equatorial | 1.07 |
| 3 | C1-C2-C4-C5 17°; C9-C10-S11-N12 54°; C10-S11-N12-H29 -116°; C2 on C4 equatorial; Br8 on C7 axial; S11 on C10 equatorial | 2.31 |
| 4 | C1-C2-C4-C5 49°; C9-C10-S11-N12 65°; C10-S11-N12-H29 -124° | 3.32 |
| 5 | C1-C2-C4-C5 -69°; C9-C10-S11-N12 66°; C10-S11-N12-H29 110° | 3.47 |

CC(C)[C@H]1CO[C@H](C#N)[C@H]1Cl

| conformer | shape | energy above the lowest (kcal/mol) |
| --- | --- | --- |
| 1 | C1-C2-C4-C5 -177° | 0.00 |
| 2 | C1-C2-C4-C5 73° | 3.69 |
| 3 | C1-C2-C4-C5 -43° | 3.91 |
| 4 | C1-C2-C4-C5 154° | 5.23 |
| 5 | C1-C2-C4-C5 -67° | 5.91 |

CC(C)[C@H]1CO[C@@H](C#N)[C@@H]1Cl

| conformer | shape | energy above the lowest (kcal/mol) |
| --- | --- | --- |
| 1 | C1-C2-C4-C5 179° | 0.00 |
| 2 | C1-C2-C4-C5 76° | 0.90 |
| 3 | C1-C2-C4-C5 178° | 1.65 |
| 4 | C1-C2-C4-C5 -61° | 1.75 |
| 5 | C1-C2-C4-C5 73° | 1.83 |